Reaction energies, computed (isolated molecules, 298.15 K, ±0.6 kcal/mol)

| reaction | ΔH (kcal/mol) | ΔG (kcal/mol) |
| --- | --- | --- |
| NC(=O)c1cccc(C=CCC2CC2)c1 + [H][H] (hydrogen) = CCCCC=Cc1cccc(C(N)=O)c1 | -35.9 | -28.3 |
| NC(=O)c1cccc(C=CCC2CC2)c1 + Br (hydrogen bromide) = NC(=O)c1cccc(CC(Br)CC2CC2)c1 | -16.2 | -4.7 |
| NC(=O)c1cccc(C=CCC2CC2)c1 + C (methane) = Cc1cccc(C=CCC2CC2)c1 + NC=O (formamide) | 8.4 | 5.1 |
| NC(=O)c1cccc(C=CCC2CC2)c1 + O[N+](=O)[O-] (nitric acid) = NC(=O)c1cc(C=CCC2CC2)cc([N+](=O)[O-])c1 + O (water) | -30.3 | -28.8 |
| Cc1ccc(CCC#N)cc1 + ClCl (chlorine) = Cc1ccc(C(Cl)CC#N)cc1 + Cl (hydrogen chloride) | -28.2 | -27.1 |
| Cc1ccc(CCC#N)cc1 + O (water) = Cc1ccc(CCC(N)=O)cc1 | -17.6 | -5.8 |
| Cc1ccc(CCC#N)cc1 + ClCl (chlorine) = Cc1ccc(CCC#N)cc1Cl + Cl (hydrogen chloride) | -30.2 | -28.5 |
| Cc1ccc(CCC#N)cc1 + ClCl (chlorine) = N#CCCc1ccc(CCl)cc1 + Cl (hydrogen chloride) | -27.1 | -25.6 |
| CC(=O)c1cc(S)no1 + ClCl (chlorine) = O=C(CCl)c1cc(S)no1 + Cl (hydrogen chloride) | -22.8 | -22.1 |
| CC(=O)c1cc(S)no1 + CO (methanol) = COC(C)(O)c1cc(S)no1 | -8.4 | 4.9 |
| CC(=O)c1cc(S)no1 + C (methane) = CC=O (acetaldehyde) + Cc1cc(S)no1 | 5.8 | 3.6 |
| CC(=O)c1cc(S)no1 + C#N (hydrogen cyanide) = CC(O)(C#N)c1cc(S)no1 | -6.4 | 5.0 |
| Cc1ncc(N)cn1 + ClCl (chlorine) = Cc1ncc(N)c(Cl)n1 + Cl (hydrogen chloride) | -32.6 | -31.9 |
| Cc1ncc(N)cn1 + O[N+](=O)[O-] (nitric acid) = Cc1ncc(N)c([N+](=O)[O-])n1 + O (water) | -29.9 | -28.3 |
| Cc1ncc(N)cn1 + ClCl (chlorine) = Nc1cnc(CCl)nc1 + Cl (hydrogen chloride) | -26.2 | -25.2 |
| CC(O)C(=O)OCN = CC(=O)C(=O)OCN + [H][H] (hydrogen) | 22.4 | 12.8 |
| CC(O)C(=O)OCN = C=CC(=O)OCN + O (water) | 12.5 | 1.4 |
| CC(O)C(=O)OCN + ClCl (chlorine) = NCOC(=O)C(O)CCl + Cl (hydrogen chloride) | -26.1 | -25.8 |
| CC(O)C(=O)OCN + C (methane) = CC (ethane) + NCOC(=O)CO | 7.6 | 6.2 |
| C[SiH2]NC(C)=O + O (water) = CC(=O)O (acetic acid) + C[SiH2]N | 3.6 | 2.2 |
| C[SiH2]NC(C)=O + ClCl (chlorine) = C[SiH2]NC(=O)CCl + Cl (hydrogen chloride) | -26.9 | -26.0 |
| C[SiH2]NC(C)=O + ClCl (chlorine) = CC(=O)N[SiH2]CCl + Cl (hydrogen chloride) | -24.9 | -24.2 |
| C[SiH2]NC(C)=O + C (methane) = CC (ethane) + C[SiH2]NC=O | 8.9 | 8.8 |
| CC(C)c1oc(Br)cc1CN + ClCl (chlorine) = CC(C)(Cl)c1oc(Br)cc1CN + Cl (hydrogen chloride) | -29.8 | -28.1 |
| CC(C)c1oc(Br)cc1CN + ClCl (chlorine) = CC(C)c1oc(Br)c(Cl)c1CN + Cl (hydrogen chloride) | -27.2 | -26.7 |
| CC(C)c1oc(Br)cc1CN + C (methane) = CC (ethane) + CCc1oc(Br)cc1CN | 4.2 | 2.9 |
| CC(C)c1oc(Br)cc1CN + Cl (hydrogen chloride) = CC(C)c1oc(Cl)cc1CN + Br (hydrogen bromide) | 0.8 | 0.8 |
| O=[N+]([O-])C=CCl + Cl (hydrogen chloride) = O=[N+]([O-])CC(Cl)Cl | -13.3 | -2.8 |
| O=[N+]([O-])C=CCl + Br (hydrogen bromide) = O=[N+]([O-])CC(Cl)Br | -15.1 | -4.5 |
| O=[N+]([O-])C=CCl + O (water) = O=[N+]([O-])C(O)CCl | -16.7 | -5.4 |
| O=[N+]([O-])C=CCl + Br (hydrogen bromide) = O=[N+]([O-])C(Br)CCl | -14.6 | -3.9 |
| C#CN1CCN(C)CC1 + ClCl (chlorine) = C#CN1CCN(CCl)CC1 + Cl (hydrogen chloride) | -33.6 | -33.2 |
| C#CN1CCN(C)CC1 + ClCl (chlorine) = C#CN1CCN(C)C(Cl)C1 + Cl (hydrogen chloride) | -34.1 | -33.7 |
| C#CN1CCN(C)CC1 + [H][H] (hydrogen) = C=CN1CCN(C)CC1 | -46.8 | -37.5 |
| OCCNc1cc[nH]c1 = C=CNc1cc[nH]c1 + O (water) | 6.0 | -5.6 |
| OCCNc1cc[nH]c1 + C (methane) = CCNc1cc[nH]c1 + CO (methanol) | 7.0 | 4.6 |
| OCCNc1cc[nH]c1 + ClCl (chlorine) = OCCNc1c[nH]c(Cl)c1 + Cl (hydrogen chloride) | -27.2 | -26.7 |
| OCCNc1cc[nH]c1 + O[N+](=O)[O-] (nitric acid) = O=[N+]([O-])c1c[nH]cc1NCCO + O (water) | -33.5 | -31.9 |
| CC(=O)c1cscc1O + O[N+](=O)[O-] (nitric acid) = CC(=O)c1c(O)csc1[N+](=O)[O-] + O (water) | -17.1 | -15.8 |
| CC(=O)c1cscc1O + O[N+](=O)[O-] (nitric acid) = CC(=O)c1csc([N+](=O)[O-])c1O + O (water) | -25.8 | -24.1 |
| CC(=O)c1cscc1O + [H][H] (hydrogen) = CC(O)c1cscc1O | -8.5 | 0.5 |
| CC(=O)c1cscc1O + CO (methanol) = COC(C)(O)c1cscc1O | -4.0 | 9.2 |
| CN(C=CCC(=O)O)CC(=O)O + Br (hydrogen bromide) = CN(CC(=O)O)CC(Br)CC(=O)O | -12.7 | -1.1 |
| CN(C=CCC(=O)O)CC(=O)O + CN (methylamine) = CNC(=O)CN(C)C=CCC(=O)O + O (water) | -10.5 | -9.1 |
| CN(C=CCC(=O)O)CC(=O)O + Br (hydrogen bromide) = CN(CC(=O)O)C(Br)CCC(=O)O | -18.7 | -7.8 |
| CN(C=CCC(=O)O)CC(=O)O + Cl (hydrogen chloride) = CN(CC(=O)O)C(Cl)CCC(=O)O | -16.0 | -5.1 |